Enthalpies of isomers, calculated (gas phase, 298.15 K)

C13H13ClN4O4 (±0.3 kcal/mol):

isomer: enthalpy above the lowest of these (kcal/mol)
C#Cc1nc(OC(=O)[C@]2(OCC)NCO[C@@H](Cl)[C@@H]2C#N)c[nH]1: 2.9
C#Cc1nc(OC(=O)[C@]2(OCC)NCO[C@H](Cl)[C@@H]2C#N)c[nH]1: 0.0
C#Cc1nc(OC(=O)[C@]2(OCC)NCO[C@H](Cl)[C@H]2C#N)c[nH]1: 0.6
C#Cc1nc(OC(=O)[C@]2(OCC)NCO[C@@H](Cl)[C@H]2C#N)c[nH]1: 4.0

C12H20BClN2O6S (±0.3 kcal/mol):

OCC[C@]12C[C@]3(B(O)O)SCC[C@H]3[C@@H](O/C=N\O)[C@@H]1N[C@H](Cl)O2: 13.8
OCC[C@]12C[C@]3(B(O)O)SCC[C@H]3[C@H](O/C=N\O)[C@H]1N[C@@H](Cl)O2: 0.1
OCC[C@]12C[C@]3(B(O)O)SCC[C@H]3[C@H](O/C=N/O)[C@H]1N[C@H](Cl)O2: 0.0

C6H12N2O2 (±0.2 kcal/mol):

C/N=C(/CN)CCC(=O)O: 0.0
C/N=C(\CN)CCC(=O)O: 0.2

C6H7ClO3 (±0.2 kcal/mol):

CC(=O)O/C=C/[C@H](Cl)C=O: 0.2
CC(=O)O/C=C\[C@H](Cl)C=O: 0.0

C6H9NO2Si (±0.2 kcal/mol):

N#CC[C@H]1C(=O)OC[C@@H]1[SiH3]: 0.0
N#CC[C@H]1C(=O)OC[C@H]1[SiH3]: 1.3

C9H12O (±0.2 kcal/mol):

C=C/C=C(\C=O)C1CCC1: 1.3
C=C/C=C(/C=O)C1CCC1: 0.0

C13H9N5OS (±0.9 kcal/mol):

Oc1c(Cc2ccc3csnc3c2)ncc2[nH]nnc12: 4.2
N#Cc1cc(/N=C/c2ccc(C(N)=O)nn2)ccc1S: 0.0
O=Cc1ncnnc1C#C[C@H]1CSc2nccnc2C1: 60.4

C12H22N4O3S2Si (±0.3 kcal/mol):

C[Si](C)(C)[C@H]1CCSO[C@H](/C=C/NS(=O)(=O)c2cn[nH]n2)C1: 4.2
C[Si](C)(C)[C@H]1CCSO[C@@H](/C=C/NS(=O)(=O)c2cn[nH]n2)C1: 3.6
C[Si](C)(C)[C@H]1CCSO[C@@H](/C=C\NS(=O)(=O)c2cn[nH]n2)C1: 0.0
C[Si](C)(C)[C@H]1CCSO[C@H](/C=C\NS(=O)(=O)c2cn[nH]n2)C1: 0.3